Calculated reaction energies (isolated molecules, 298.15 K, ±0.7 kcal/mol):

reaction: type, heat of reaction (kcal/mol), Gibbs energy of reaction (kcal/mol), log10 K
NCCOC(=O)C(O)[N+](=O)[O-] + C ⇌ CCN + COC(=O)C(O)[N+](=O)[O-]: exchange of groups with methane, 6.3, 3.9, -2.9
NCCOC(=O)C(O)[N+](=O)[O-] ⇌ NCCOC(=O)C(=O)[N+](=O)[O-] + [H][H]: loss of hydrogen from the alcohol, 28.7, 19.9, -14.6
NCCOC(=O)C(O)[N+](=O)[O-] + C ⇌ CC(=O)OCCN + O=[N+]([O-])CO: exchange of groups with methane, 0.5, -2.8, 2.0
NCCOC(=O)C(O)[N+](=O)[O-] + 3 [H][H] ⇌ NCCOC(=O)C(N)O + 2 O: reduction of the nitro group with hydrogen, -110.6, -107.3, 78.7
NCCOC(=O)C(O)[N+](=O)[O-] + O ⇌ NCCO + O=C(O)C(O)[N+](=O)[O-]: hydrolysis of the C(=O)-O bond, 4.7, 3.5, -2.6
NCCOC(=O)C(O)[N+](=O)[O-] + ClCl ⇌ NC(Cl)COC(=O)C(O)[N+](=O)[O-] + Cl: chlorination of a saturated carbon, -34.7, -33.4, 24.5
NCCOC(=O)C(O)[N+](=O)[O-] + ClCl ⇌ NCCOC(=O)C(O)(Cl)[N+](=O)[O-] + Cl: chlorination of a saturated carbon, -23.1, -20.7, 15.2